## Geometry, calculated (isolated molecules, Å, at the energy minimum)

24
C10H12O2
H 2.7420 2.2395 0.3499
H 4.9348 1.4298 -0.7512
H -0.2852 1.3639 -0.5531
H 1.3548 0.8027 1.6290
H 4.2551 2.7777 -1.6420
C -3.7018 -1.7996 0.8728
C 4.0751 1.7448 -1.3432
C -2.0454 -0.0336 0.8161
C -3.3288 -0.4860 1.1184
O 0.6283 1.2727 1.2089
H 4.0308 1.1296 -2.2395
C 0.5126 0.7770 -0.0909
C -1.4993 -2.2397 -0.0042
H 1.8074 0.2642 -1.7853
C -2.7765 -2.6761 0.3111
C 2.8138 1.6376 -0.5491
H -3.0506 -3.7029 0.1143
H -0.7706 -2.9027 -0.4478
H -4.0338 0.2022 1.5631
C -1.1351 -0.9174 0.2442
O 0.1485 -0.5896 -0.1089
H -4.6973 -2.1394 1.1180
H -1.7604 0.9785 1.0545
C 1.7816 0.8668 -0.8855

Structure: C/C=C/[C@H](O)Oc1ccccc1